Reaction energies, calculated (isolated molecules, 298.15 K, ±0.03 eV)

reaction	type	ΔH (eV)
CC(C)NC(CN)C(=O)O + C (methane) -> CC(C)NC(C)CN + O=CO (formic acid)	exchange of groups with methane	0.488
CCC(NC1CC1)C(=O)O -> CCCNC1CC1 + O=C=O (carbon dioxide)	loss of carbon dioxide	-0.194
CCC(N[N+](=O)[O-])C(=O)O + ClCl (chlorine) -> CCC(Cl)(N[N+](=O)[O-])C(=O)O + Cl (hydrogen chloride)	chlorination of a saturated carbon	-1.095
CCNC(B(O)O)C(=O)O + ClCl (chlorine) -> O=C(O)C(NCCCl)B(O)O + Cl (hydrogen chloride)	chlorination of a saturated carbon	-1.015
CCNC(C(C)=O)C(=O)O -> CCNCC(C)=O + O=C=O (carbon dioxide)	loss of carbon dioxide	-0.180
CN(C)C(N)C(=O)O -> CN(C)CN + O=C=O (carbon dioxide)	loss of carbon dioxide	-0.290
CN(C)C(N[Si](C)(C)C)C(=O)O + ClCl (chlorine) -> CN(C)C(N[Si](C)(C)CCl)C(=O)O + Cl (hydrogen chloride)	chlorination of a saturated carbon	-1.098
CN(C)NC(Cl)C(=O)O + ClCl (chlorine) -> CN(C)NC(Cl)(Cl)C(=O)O + Cl (hydrogen chloride)	chlorination of a saturated carbon	-1.014
COC(=O)C(NC=O)C(=O)O + CO (methanol) -> COC(=O)C(NC=O)C(=O)OC + O (water)	esterification with methanol	-0.168
COC(=O)NC(C)C(=O)O + O (water) -> CC(NC(=O)O)C(=O)O + CO (methanol)	hydrolysis of the C(=O)-O bond	0.231
COC(N)C(=O)O + ClCl (chlorine) -> NC(OCCl)C(=O)O + Cl (hydrogen chloride)	chlorination of a saturated carbon	-1.370